# Bond lengths and angles of N[C@H]1CC[C@H](OC(F)(F)F)N1 (computed, gas phase, atoms numbered as in the SMILES, hydrogens last)

bond	length (Å)
N1-C2	1.438
C2-C3	1.532
C3-C4	1.539
C4-C5	1.525
C5-O6	1.485
O6-C7	1.329
C7-F8	1.343
C7-F9	1.343
C7-F10	1.323
C5-N11	1.412
N11-C2	1.474
N1-H12	1.012
N1-H13	1.011
C2-H14	1.093
C3-H15	1.086
C3-H16	1.089
C4-H17	1.085
C4-H18	1.088
C5-H19	1.087
N11-H20	1.011

angle	value (degrees)
N1-C2-C3	112.4
N1-C2-N11	114.5
C3-C2-N11	101.5
C2-C3-C4	105.7
C3-C4-C5	104.3
C4-C5-O6	109.1
C4-C5-N11	104.2
O6-C5-N11	109.0
C5-O6-C7	115.5
O6-C7-F8	112.7
O6-C7-F9	113.0
O6-C7-F10	109.1
F8-C7-F9	105.9
F8-C7-F10	107.8